**Conformers (computed, gas phase, atoms numbered as in the SMILES, hydrogens last, machine-learned potential, ±0.1 kcal/mol)**

**C=C(C)[C@@H]1O[C@@H]1C(C)=O**

conformer: shape | energy above the lowest (kcal/mol)
1: C1-C2-C4-O5 -19°; O5-C6-C7-C8 9° | 0.00
2: C1-C2-C4-O5 125°; O5-C6-C7-C8 0° | 0.63
3: C1-C2-C4-O5 1°; O5-C6-C7-C8 -175° | 2.00
4: C1-C2-C4-O5 173°; O5-C6-C7-C8 -175° | 2.64

**C=C(C)[C@@H]1O[C@H]1C(C)=O**

1: C1-C2-C4-O5 -142°; O5-C6-C7-C8 14° | 0.00
2: C1-C2-C4-O5 -5°; O5-C6-C7-C8 13° | 0.50
3: C1-C2-C4-O5 111°; O5-C6-C7-C8 12° | 1.92

**C=C(C)[C@@H]1O[C@@H]1C1CC1**

1: C1-C2-C4-O5 -8°; O5-C6-C7-C8 98° | 0.00
2: C1-C2-C4-O5 -17°; O5-C6-C7-C8 63° | 1.26
3: C1-C2-C4-O5 126°; O5-C6-C7-C8 101° | 1.74
4: C1-C2-C4-O5 131°; O5-C6-C7-C8 53° | 2.03
5: C1-C2-C4-O5 -6°; O5-C6-C7-C8 -167° | 3.13

**C=C(C)[C@@H]1O[C@H]1C1CC1**

1: C1-C2-C4-O5 -1°; O5-C6-C7-C8 -46° | 0.00
2: C1-C2-C4-O5 -1°; O5-C6-C7-C8 136° | 1.44
3: C1-C2-C4-O5 113°; O5-C6-C7-C8 -167° | 2.14
4: C1-C2-C4-O5 114°; O5-C6-C7-C8 60° | 2.86

**C=C(C)[C@@H]1O[C@@H]1CC#N**

1: C1-C2-C4-O5 -10°; O5-C6-C7-C8 -159° | 0.00
2: C1-C2-C4-O5 -6°; O5-C6-C7-C8 78° | 1.18
3: C1-C2-C4-O5 130°; O5-C6-C7-C8 -164° | 1.82
4: C1-C2-C4-O5 132°; O5-C6-C7-C8 80° | 3.05
5: C1-C2-C4-O5 162°; O5-C6-C7-C8 79° | 3.23

**C=C(C)[C@@H]1O[C@@H]1CC(C)=O**

1: C1-C2-C4-O5 -6°; O5-C6-C7-C8 -158°; C6-C7-C8-C9 -174° | 0.00
2: C1-C2-C4-O5 -6°; O5-C6-C7-C8 -157°; C6-C7-C8-C9 180° | 0.05
3: C1-C2-C4-O5 -6°; O5-C6-C7-C8 72°; C6-C7-C8-C9 -82° | 0.66
4: C1-C2-C4-O5 142°; O5-C6-C7-C8 -159°; C6-C7-C8-C9 169° | 2.00